Geometry, computed (isolated molecules, Å, at the energy minimum):

CO[C@@H]1C[C@@H](C[C@@H](CCO)C(C)(C)c2nn[nH]n2)C[C@H]1S(C)(=O)=O, C15H28N4O4S

52
CO[C@@H]1C[C@@H](C[C@@H](CCO)C(C)(C)c2nn[nH]n2)C[C@H]1S(C)(=O)=O
H -2.367 0.705 1.661
H -1.043 -0.023 -0.572
H 2.112 5.343 0.523
H 1.068 -1.539 -0.298
C -0.887 -0.819 0.160
C 1.265 -3.726 0.851
H 1.772 0.172 1.904
O 3.108 2.681 0.753
H -2.722 3.742 0.525
H -0.992 2.221 0.247
C 0.711 2.033 1.543
H 1.930 -3.902 0.007
H -1.800 -3.458 -1.870
H 1.873 -2.780 -2.279
N -0.568 -0.168 -3.592
C -1.335 0.910 1.944
H -0.557 -3.995 -0.226
H -0.266 -0.959 2.211
C 0.850 -3.079 -2.509
H 0.749 -3.147 -3.592
H 0.460 4.945 1.109
N 1.090 0.088 -2.137
C -0.151 -2.062 -1.950
C 0.041 -1.895 -0.417
H -3.258 2.926 2.011
H -1.292 1.020 3.030
H 0.953 2.297 2.575
H -2.310 -1.766 -1.969
C 0.136 -0.725 -2.578
O -1.233 3.391 1.923
N 0.926 1.138 -2.919
C -0.370 -0.182 1.452
H 1.739 -2.971 1.488
H -1.871 -1.256 0.355
H 1.337 0.431 0.226
C -0.081 -3.214 0.368
C 0.989 0.549 1.251
H -0.723 -3.063 1.242
O 1.168 -4.969 1.528
H -1.676 -2.574 -3.392
H 1.876 4.725 2.183
C -2.581 3.681 1.607
H 0.672 -4.070 -2.091
C -1.573 -2.490 -2.313
C -0.785 2.196 1.325
H 1.392 2.013 -2.723
N -0.055 1.026 -3.786
H 0.603 -4.848 2.293
H -2.813 4.642 2.056
O 1.231 3.046 -0.824
C 1.514 4.694 1.159
S 1.745 3.067 0.525

Rotational constants (GHz): 0.294, 0.153, 0.134

CO[C@@H]1C[C@@H](C[C@H](CCO)C(C)(C)c2nn[nH]n2)C[C@H]1S(C)(=O)=O, C15H28N4O4S

52
CO[C@@H]1C[C@@H](C[C@H](CCO)C(C)(C)c2nn[nH]n2)C[C@H]1S(C)(=O)=O
H -3.355 1.522 1.480
N 0.837 2.906 2.384
H -0.455 4.880 -0.906
C -0.783 1.593 0.261
H -1.696 -4.762 -0.673
O 0.466 -3.332 -3.038
C 0.382 0.981 -0.530
H 1.995 -0.772 -1.860
H 0.166 1.021 -1.603
N 1.607 4.205 0.752
N 2.422 4.129 1.793
C -1.804 3.758 1.144
H 3.443 -4.048 1.973
N 1.995 3.366 2.777
H -1.440 3.589 -1.593
H -2.744 3.627 0.609
H -2.608 1.955 -0.874
C -0.638 3.140 0.363
O 0.937 -5.212 -1.489
H -4.093 0.445 0.301
H 2.631 -2.984 -1.266
H -1.730 -5.015 -2.440
S 0.236 -3.993 -1.783
C -1.495 -4.314 -1.642
C 2.073 -2.430 -0.506
H -2.020 0.320 -0.977
O -2.730 -0.452 1.475
H 3.304 4.611 1.833
H -2.048 -3.389 -1.774
H 1.279 1.588 -0.377
H 3.698 -4.354 0.237
C 0.739 -0.449 -0.143
H -0.689 1.229 1.290
H -1.893 3.310 2.133
H 2.108 -4.638 0.955
H 0.367 -3.372 0.452
H 2.932 -0.450 -0.386
H 0.323 3.450 -1.569
C -3.151 0.715 0.775
C -0.243 -1.540 -0.588
C 0.610 3.423 1.148
H -2.061 -0.196 2.112
H 0.853 -0.498 0.945
H -1.157 -1.574 -0.000
C 2.040 -0.935 -0.780
H -1.640 4.828 1.270
C -2.153 1.153 -0.288
O 2.665 -2.637 0.759
C -0.543 3.800 -1.011
C 2.991 -3.994 0.988
C 0.569 -2.838 -0.477
H -0.502 -1.366 -1.637

Rotational constants (GHz): 0.356, 0.119, 0.102